# Computed conformers (isolated molecules, atoms numbered as in the SMILES, hydrogens last, machine-learned potential, ±0.4 kJ/mol)

## CCOc1cnncc1[C@H](C#Cn1nccc1F)[C@H](S)OC

conformer,shape,ΔE (kJ/mol)
1,C1-C2-O3-C4 -179°; C2-O3-C4-C5 -2°; C8-C9-C10-C11 26°; C9-C10-C19-S20 -172°; C10-C19-S20-H34 -58°,0.0
2,C1-C2-O3-C4 81°; C2-O3-C4-C5 0°; C8-C9-C10-C11 25°; C9-C10-C19-S20 -172°; C10-C19-S20-H34 -54°,2.7
3,C1-C2-O3-C4 -75°; C2-O3-C4-C5 -9°; C8-C9-C10-C11 28°; C9-C10-C19-S20 -170°; C10-C19-S20-H34 -57°,4.3
4,C1-C2-O3-C4 179°; C2-O3-C4-C5 0°; C8-C9-C10-C11 45°; C9-C10-C19-S20 -53°; C10-C19-S20-H34 -54°,6.3
5,C1-C2-O3-C4 180°; C2-O3-C4-C5 1°; C8-C9-C10-C11 -112°; C9-C10-C19-S20 -44°; C10-C19-S20-H34 -56°,7.3

## CCOc1cnncc1[C@H](C#Cn1nccc1F)[C@@H](S)OC

conformer,shape,ΔE (kJ/mol)
1,C1-C2-O3-C4 171°; C2-O3-C4-C5 13°; C8-C9-C10-C11 -124°; C9-C10-C19-S20 -177°; C10-C19-S20-H34 60°,0.0
2,C1-C2-O3-C4 76°; C2-O3-C4-C5 7°; C8-C9-C10-C11 50°; C9-C10-C19-S20 -63°; C10-C19-S20-H34 60°,7.4
3,C1-C2-O3-C4 73°; C2-O3-C4-C5 13°; C8-C9-C10-C11 41°; C9-C10-C19-S20 -177°; C10-C19-S20-H34 61°,9.4
4,C1-C2-O3-C4 180°; C2-O3-C4-C5 1°; C8-C9-C10-C11 -114°; C9-C10-C19-S20 -169°; C10-C19-S20-H34 -171°,12.0